Computed heats of reaction (isolated molecules, 298.15 K, machine-learned potential, ±0.6 kcal/mol):

reaction: heat of reaction (kcal/mol)
FC(F)(F)ON1CC1C1CC1 + chlorine, ClCl -> FC(F)(F)ON1CC1(Cl)C1CC1 + hydrogen chloride, Cl: -26.7
FC(F)(F)ON1CC1C1CC1 + hydrogen, [H][H] -> CCCC1CN1OC(F)(F)F: -36.2
FC(F)(F)ON1CC1C1CC1 + hydrogen, [H][H] -> CC(C)C1CN1OC(F)(F)F: -38.1
FC(F)(F)ON1CC1C1CC1 + chlorine, ClCl -> FC(F)(F)ON1C(Cl)C1C1CC1 + hydrogen chloride, Cl: -26.9
O=C1OC(O)CC1O -> O=C1CC(O)C(=O)O1 + hydrogen, [H][H]: 10.5
O=C1OC(O)CC1O -> O=C1CC(O)OC1=O + hydrogen, [H][H]: 23.3
O=C1OC(O)CC1O + chlorine, ClCl -> O=C1OC(O)(Cl)CC1O + hydrogen chloride, Cl: -31.0
O=C1OC(O)CC1O + chlorine, ClCl -> O=C1OC(O)CC1(O)Cl + hydrogen chloride, Cl: -31.2
C1CCC2SC2CC1 + chlorine, ClCl -> ClC12CCCCCC1S2 + hydrogen chloride, Cl: -29.6
C1CCC2SC2CC1 + chlorine, ClCl -> ClC1CCC2SC2CC1 + hydrogen chloride, Cl: -31.9
C1CCC2SC2CC1 + hydrogen peroxide, OO -> O=S1C2CCCCCC21 + water, O: -48.0
N#CCC=NCC(=O)O + chlorine, ClCl -> N#CC(Cl)C=NCC(=O)O + hydrogen chloride, Cl: -21.5
N#CCC=NCC(=O)O + methane, C -> acetonitrile, CC#N + CC=NCC(=O)O: -2.4
N#CCC=NCC(=O)O + methane, C -> CCN=CCC#N + formic acid, O=CO: 5.9
N#CCC=NCC(=O)O + hydrogen, [H][H] -> N#CCCNCC(=O)O: -24.8